Electron affinities of radicals, calculated (isolated molecules, 298.15 K, ±0.02 eV):

| radical | anion | electron affinity (eV) |
| --- | --- | --- |
| [NH]C1C=C(B(O)O)C1 | [NH-]C1C=C(B(O)O)C1 | 1.240 |
| CC(C)(C)CC([NH])O | CC(C)(C)CC([NH-])O | 1.556 |
| CC(C)(C)CC(N)[O] | CC(C)(C)CC(N)[O-] | 2.253 |
| NC1C=C(B([O])O)C1 | NC1C=C(B([O-])O)C1 | 3.127 |